Reaction enthalpies from bond strengths (calculated, isolated molecules, 298.15 K, bond dissociation enthalpies in kJ/mol, from a machine-learned potential, ±2 kJ/mol)

CN(C)c1ccc(N(C)C)nc1 + chlorine, ClCl → CN(C)c1ccc(N(C)CCl)nc1 + hydrogen chloride, Cl: ΔH -140.7 kJ/mol
  broken: C-H in CN(C)c1ccc(N(C)C)nc1 377.0, Cl-Cl in chlorine, ClCl 242.0
  formed: C-Cl in CN(C)c1ccc(N(C)CCl)nc1 328.6, H-Cl in hydrogen chloride, Cl 431.1

NCCC#CCCl + hydrogen bromide, Br → NCBr + CC#CCCl: ΔH -0.1 kJ/mol
  broken: C-C in NCCC#CCCl 301.8, Br-H in hydrogen bromide, Br 364.7
  formed: C-Br in NCBr 285.1, C-H in CC#CCCl 381.5